Reaction enthalpies from bond strengths, computed (gas phase, 298.15 K, bond dissociation enthalpies in kcal/mol, from a machine-learned potential, ±0.5 kcal/mol):

NCC(O)C(=O)CO + hydrogen bromide (Br) → NBr + CC(O)C(=O)CO; broken N-C in NCC(O)C(=O)CO 88.3, Br-H in hydrogen bromide (Br) 87.2; formed N-Br in NBr 52.1, C-H in CC(O)C(=O)CO 102.5; ΔH 175.5 - 154.6 = 20.9 kcal/mol